Geometry of COCCO[SiH2]COC, C5H14O3Si (calculated, gas phase, Å, at the energy minimum)

Rotational constants (GHz): 1.452, 1.146, 0.736

23
COCCO[SiH2]COC C5H14O3Si
H 0.1401 1.5663 0.5184
C -0.2697 2.0848 -2.0262
H -0.6059 1.7437 -3.0020
H -3.0475 -0.7897 0.6441
H 3.4191 0.1889 -0.2362
O -1.0233 -0.6160 1.0573
C 0.9775 1.4087 -0.1696
C -2.1953 -0.1340 0.4413
H 0.9452 -3.2532 0.8670
H -1.1396 2.3129 -1.4010
C -0.6862 -1.9082 0.6042
H 0.3200 2.9990 -2.1459
H -2.4003 0.8497 0.8554
O 1.6596 -1.4635 0.2486
H 1.5408 2.3540 -0.2169
H 2.3249 0.3498 1.9245
H 0.8479 -1.9689 2.0845
H -1.3643 -2.6528 1.0392
H -0.7589 -1.9593 -0.4872
H -2.0572 -0.0525 -0.6406
O 0.5041 1.0541 -1.4590
C 0.7317 -2.1955 1.0205
Si 2.1370 0.0815 0.4796